**Reaction enthalpies from bond strengths, calculated (isolated molecules, 298.15 K, bond dissociation enthalpies in kJ/mol, machine-learned potential, ±2 kJ/mol)**

COC(=O)CC(C)(O)O + CCl → C + COC(=O)C(Cl)C(C)(O)O
Broken: H-C in COC(=O)CC(C)(O)O 409.9, C-Cl in CCl 349.7
Formed: H-C in C 438.0, C-Cl in COC(=O)C(Cl)C(C)(O)O 323.3
ΔH = 759.6 - 761.3 = -1.7 kJ/mol